Bond dissociation enthalpies, computed (gas phase, 298.15 K, ±2 kJ/mol):

CCNC(=O)C(CNC(C)=O)OC(C)=O:

bond	radicals formed	bond dissociation enthalpy (kJ/mol)
C-C	methyl radical, [CH3] + [CH2]NC(=O)C(CNC(C)=O)OC(C)=O	346
C-N	ethyl radical, [CH2]C + CC(=O)NCC(OC(C)=O)C([NH])=O	410
C-N	CC[NH] + CC(=O)NCC([C]=O)OC(C)=O	422
C-C	CCN[C]=O + CC(=O)NC[CH]OC(C)=O	374
C-C	CCNC(=O)[CH]OC(C)=O + [CH2]NC(C)=O	336
C-N	[CH2]C(OC(C)=O)C(=O)NCC + CC([NH])=O	414
C-N	CCNC(=O)C(C[NH])OC(C)=O + acetyl radical, C[C]=O	411
C-C	CCNC(=O)C(CN[C]=O)OC(C)=O + methyl radical, [CH3]	369
C-O	CCNC(=O)[CH]CNC(C)=O + CC([O])=O	356
C-O	CCNC(=O)C([O])CNC(C)=O + acetyl radical, C[C]=O	417
C-C	CCNC(=O)C(CNC(C)=O)O[C]=O + methyl radical, [CH3]	403
C-H	[CH2]CNC(=O)C(CNC(C)=O)OC(C)=O + hydrogen atom, [H]	428
C-H	C[CH]NC(=O)C(CNC(C)=O)OC(C)=O + hydrogen atom, [H]	405
N-H	CC[N]C(=O)C(CNC(C)=O)OC(C)=O + hydrogen atom, [H]	450
C-H	CCNC(=O)[C](CNC(C)=O)OC(C)=O + hydrogen atom, [H]	392
C-H	CCNC(=O)C([CH]NC(C)=O)OC(C)=O + hydrogen atom, [H]	394
N-H	CCNC(=O)C(C[N]C(C)=O)OC(C)=O + hydrogen atom, [H]	455
C-H	[CH2]C(=O)NCC(OC(C)=O)C(=O)NCC + hydrogen atom, [H]	414
C-H	[CH2]C(=O)OC(CNC(C)=O)C(=O)NCC + hydrogen atom, [H]	410

CC(=O)Oc1coc(C2CC2)n1:

bond	radicals formed	bond dissociation enthalpy (kJ/mol)
C-C	methyl radical, [CH3] + O=[C]Oc1coc(C2CC2)n1	401
C-O	acetyl radical, C[C]=O + [O]c1coc(C2CC2)n1	292
C-O	CC([O])=O + [c]1coc(C2CC2)n1	445
C-C	CC(=O)Oc1co[c]n1 + [CH]1CC1	517
C-H	[CH2]C(=O)Oc1coc(C2CC2)n1 + hydrogen atom, [H]	411
C-H	CC(=O)Oc1[c]oc(C2CC2)n1 + hydrogen atom, [H]	515
C-H	CC(=O)Oc1coc([C]2CC2)n1 + hydrogen atom, [H]	419
C-H	CC(=O)Oc1coc(C2[CH]C2)n1 + hydrogen atom, [H]	456

CC(=O)ONCc1ccc(F)cc1:

bond	radicals formed	bond dissociation enthalpy (kJ/mol)
C-C	methyl radical, [CH3] + O=[C]ONCc1ccc(F)cc1	397
C-O	acetyl radical, C[C]=O + [O]NCc1ccc(F)cc1	293
N-O	CC([O])=O + [NH]Cc1ccc(F)cc1	241
C-N	CC(=O)O[NH] + [CH2]c1ccc(F)cc1	266
C-C	[CH2]NOC(C)=O + Fc1cc[c]cc1	419
C-F	CC(=O)ONCc1cc[c]cc1 + fluorine atom, [F]	530
C-H	[CH2]C(=O)ONCc1ccc(F)cc1 + hydrogen atom, [H]	415
N-H	CC(=O)O[N]Cc1ccc(F)cc1 + hydrogen atom, [H]	370
C-H	CC(=O)ON[CH]c1ccc(F)cc1 + hydrogen atom, [H]	361
C-H	CC(=O)ONCc1[c]cc(F)cc1 + hydrogen atom, [H]	473
C-H	CC(=O)ONCc1c[c]c(F)cc1 + hydrogen atom, [H]	482

CCCC(=O)C=CCBr:

bond	radicals formed	bond dissociation enthalpy (kJ/mol)
C-C	methyl radical, [CH3] + [CH2]CC(=O)C=CCBr	375
C-C	ethyl radical, [CH2]C + [CH2]C(=O)C=CCBr	348
C-C	[CH2]CC + O=[C]C=CCBr	352
C-C	CCC[C]=O + [CH]=CCBr	403
C-C	[CH]=CC(=O)CCC + [CH2]Br	420
C-Br	[CH2]C=CC(=O)CCC + bromine atom, [Br]	221
C-H	[CH2]CCC(=O)C=CCBr + hydrogen atom, [H]	425
C-H	C[CH]CC(=O)C=CCBr + hydrogen atom, [H]	413
C-H	CC[CH]C(=O)C=CCBr + hydrogen atom, [H]	383
C-H	CCCC(=O)[C]=CCBr + hydrogen atom, [H]	459
C-H	CCCC(=O)C=[C]CBr + hydrogen atom, [H]	454
C-H	CCCC(=O)C=C[CH]Br + hydrogen atom, [H]	344